Reaction thermochemistry (computed, gas phase, 298.15 K, ±0.5 to 1.2 kcal/mol)

reaction	type	heat of reaction (kcal/mol)	Gibbs energy of reaction (kcal/mol)	log10 K
COC1CC(S(C)(=O)=O)CCC1=O + ClCl → COC1CC(S(C)(=O)=O)CC(Cl)C1=O + Cl	chlorination of a saturated carbon	-26.6	-25.9	19.0
COC1CC(S(C)(=O)=O)CCC1=O + ClCl → CS(=O)(=O)C1CCC(=O)C(OCCl)C1 + Cl	chlorination of a saturated carbon	-31.4	-30.3	22.2
COC1CC(S(C)(=O)=O)CCC1=O + [H][H] → COC1CC(S(C)(=O)=O)CCC1O	hydrogenation of the C=O bond	-18.5	-9.3	6.8
COC1CC(S(C)(=O)=O)CCC1=O + O → COC1CC(S(C)(=O)=O)CCC1(O)O	hydration of the carbonyl group	-9.2	2.9	-2.1
COC1CC(S(C)(=O)=O)CCC1=O + CO → COC1CC(S(C)(=O)=O)CCC1(O)OC	addition of methanol to the carbonyl group	-13.2	0.6	-0.4
COC1CC(S(C)(=O)=O)CCC1=O + CN → CN=C1CCC(S(C)(=O)=O)CC1OC + O	imine formation with methylamine	-2.1	-0.9	0.7
COC1CC(S(C)(=O)=O)CCC1=O + C#N → COC1CC(S(C)(=O)=O)CCC1(O)C#N	addition of hydrogen cyanide to the carbonyl group	-14.1	-2.6	1.9
COC1CC(S(C)(=O)=O)CCC1=O + NO → COC1CC(S(C)(=O)=O)CCC1=NO + O	oxime formation	-11.5	-9.7	7.1
CSC(CCc1ccc(S(C)(=O)=O)cc1)(C1CO1)N(C)C + O[N+](=O)[O-] → CSC(CCc1ccc(S(C)(=O)=O)cc1[N+](=O)[O-])(C1CO1)N(C)C + O	nitration of the aromatic ring with nitric acid	-24.5	-22.7	16.7
CSC(CCc1ccc(S(C)(=O)=O)cc1)(C1CO1)N(C)C + O → CSC(CCc1ccc(S(C)(=O)=O)cc1)(C(O)CO)N(C)C	opening of the epoxide with water	-17.6	-6.3	4.6
CSC(CCc1ccc(S(C)(=O)=O)cc1)(C1CO1)N(C)C + ClCl → CSC(CCc1ccc(S(=O)(=O)CCl)cc1)(C1CO1)N(C)C + Cl	chlorination of a saturated carbon	-22.2	-21.4	15.7
CSC(CCc1ccc(S(C)(=O)=O)cc1)(C1CO1)N(C)C + O[N+](=O)[O-] → CSC(CCc1ccc(S(C)(=O)=O)c([N+](=O)[O-])c1)(C1CO1)N(C)C + O	nitration of the aromatic ring with nitric acid	-22.5	-20.2	14.8
CSC(CCc1ccc(S(C)(=O)=O)cc1)(C1CO1)N(C)C + ClCl → CSC(CCc1ccc(S(C)(=O)=O)cc1Cl)(C1CO1)N(C)C + Cl	chlorination of the aromatic ring	-26.3	-24.6	18.0
CSC(CCc1ccc(S(C)(=O)=O)cc1)(C1CO1)N(C)C + C → CC1CO1 + CSC(CCc1ccc(S(C)(=O)=O)cc1)N(C)C	exchange of groups with methane	1.2	-1.9	1.4
CSC(CCc1ccc(S(C)(=O)=O)cc1)(C1CO1)N(C)C + ClCl → CN(C)C(CCc1ccc(S(C)(=O)=O)cc1)(SCCl)C1CO1 + Cl	chlorination of a saturated carbon	-25.8	-24.7	18.1
CSC(CCc1ccc(S(C)(=O)=O)cc1)(C1CO1)N(C)C + ClCl → CSC(CCc1ccc(S(C)(=O)=O)c(Cl)c1)(C1CO1)N(C)C + Cl	chlorination of the aromatic ring	-22.5	-20.9	15.3
CS(=O)C=CC=C=O + Cl → CS(=O)CC(Cl)C=C=O	addition of hydrogen chloride to the C=C bond	-10.3	0.4	-0.3
CS(=O)C=CC=C=O + C=C → CS(=O)C1C=CC(=O)CC1	Diels-Alder reaction with ethylene	-47.3	-33.1	24.3
CS(=O)C=CC=C=O + Cl → CS(=O)C(Cl)CC=C=O	addition of hydrogen chloride to the C=C bond	-10.2	0.6	-0.4
CS(=O)C=CC=C=O + C → C=CS(C)=O + CC=C=O	exchange of groups with methane	9.4	7.3	-5.4
CS(=O)C=CC=C=O + Br → CS(=O)C(Br)CC=C=O	addition of hydrogen bromide to the C=C bond	-11.3	-0.5	0.4
CS(=O)C=CC=C=O + Br → CS(=O)CC(Br)C=C=O	addition of hydrogen bromide to the C=C bond	-12.0	-1.3	1.0
CS(=O)C=CC=C=O + C=CC=C → CS(=O)C1CC=CCC1C=C=O	Diels-Alder reaction with 1,3-butadiene	-36.6	-21.7	15.9
CS(=O)C=CC=C=O + [H][H] → CS(=O)CCC=C=O	hydrogenation of the C=C bond	-25.2	-16.5	12.1
CC(=O)OC1NC1C(C)(C)C + O → CC(=O)O + CC(C)(C)C1NC1O	hydrolysis of the C(=O)-O bond	1.8	0.6	-0.4
CC(=O)OC1NC1C(C)(C)C + ClCl → CC(=O)OC1NC1(Cl)C(C)(C)C + Cl	chlorination of a saturated carbon	-29.8	-28.7	21.0
CC(=O)OC1NC1C(C)(C)C + C → CC(=O)OC1NC1C + CC(C)C	exchange of groups with methane	5.4	3.3	-2.4
CC(=O)OC1NC1C(C)(C)C + ClCl → CC(=O)OC1NC1C(C)(C)CCl + Cl	chlorination of a saturated carbon	-29.2	-28.5	20.9
O=CCC(N=O)c1ccc([N+](=O)[O-])cc1 + O[N+](=O)[O-] → O=CCC(N=O)c1ccc([N+](=O)[O-])cc1[N+](=O)[O-] + O	nitration of the aromatic ring with nitric acid	-24.3	-22.2	16.3
O=CCC(N=O)c1ccc([N+](=O)[O-])cc1 + [H][H] → O=NC(CCO)c1ccc([N+](=O)[O-])cc1	hydrogenation of the C=O bond	-18.3	-9.4	6.9
O=CCC(N=O)c1ccc([N+](=O)[O-])cc1 + CO → COC(O)CC(N=O)c1ccc([N+](=O)[O-])cc1	addition of methanol to the carbonyl group	-11.4	2.0	-1.5
O=CCC(N=O)c1ccc([N+](=O)[O-])cc1 + 3 [H][H] → Nc1ccc(C(CC=O)N=O)cc1 + 2 O	reduction of the nitro group with hydrogen	-110.8	-107.7	78.9
O=CCC(N=O)c1ccc([N+](=O)[O-])cc1 + ClCl → O=CCC(Cl)(N=O)c1ccc([N+](=O)[O-])cc1 + Cl	chlorination of a saturated carbon	-25.7	-24.5	17.9
O=CCC(N=O)c1ccc([N+](=O)[O-])cc1 + ClCl → O=CCC(N=O)c1ccc([N+](=O)[O-])cc1Cl + Cl	chlorination of the aromatic ring	-26.3	-25.3	18.5
O=CCC(N=O)c1ccc([N+](=O)[O-])cc1 + C#N → N#CC(O)CC(N=O)c1ccc([N+](=O)[O-])cc1	addition of hydrogen cyanide to the carbonyl group	-12.5	-1.0	0.8
O=CCC(N=O)c1ccc([N+](=O)[O-])cc1 + OO → O=NC(CC(=O)O)c1ccc([N+](=O)[O-])cc1 + O	oxidation of the C(=O)-H group with hydrogen peroxide	-88.6	-87.0	63.8
O=[N+]([O-])c1c[nH]c2cc(Br)ccc12 + Cl → O=[N+]([O-])c1c[nH]c2cc(Cl)ccc12 + Br	exchange of bromine for chlorine	1.1	1.1	-0.8
O=[N+]([O-])c1c[nH]c2cc(Br)ccc12 + O[N+](=O)[O-] → O=[N+]([O-])c1c[nH]c2c([N+](=O)[O-])c(Br)ccc12 + O	nitration of the aromatic ring with nitric acid	-24.4	-22.7	16.7
O=[N+]([O-])c1c[nH]c2cc(Br)ccc12 + 3 [H][H] → Nc1c[nH]c2cc(Br)ccc12 + 2 O	reduction of the nitro group with hydrogen	-105.0	-102.5	75.1
O=[N+]([O-])c1c[nH]c2cc(Br)ccc12 + ClCl → O=[N+]([O-])c1c[nH]c2cc(Br)cc(Cl)c12 + Cl	chlorination of the aromatic ring	-22.1	-21.6	15.8
O=[N+]([O-])c1c[nH]c2cc(Br)ccc12 + O[N+](=O)[O-] → O=[N+]([O-])c1cc2c([N+](=O)[O-])c[nH]c2cc1Br + O	nitration of the aromatic ring with nitric acid	-21.6	-20.5	15.0
O=[N+]([O-])c1c[nH]c2cc(Br)ccc12 + ClCl → O=[N+]([O-])c1c(Cl)[nH]c2cc(Br)ccc12 + Cl	chlorination of the aromatic ring	-23.9	-23.4	17.2
CC(C)C(O)C(=O)OCS(C)(=O)=O + C → CC(C)C(C)O + CS(=O)(=O)COC=O	exchange of groups with methane	10.9	8.3	-6.1
CC(C)C(O)C(=O)OCS(C)(=O)=O + O → CC(C)C(O)C(=O)O + CS(=O)(=O)CO	hydrolysis of the C(=O)-O bond	-0.4	-2.3	1.7
CC(C)C(O)C(=O)OCS(C)(=O)=O + ClCl → CC(CCl)C(O)C(=O)OCS(C)(=O)=O + Cl	chlorination of a saturated carbon	-27.2	-26.2	19.2
CC(C)C(O)C(=O)OCS(C)(=O)=O → CC(C)=CC(=O)OCS(C)(=O)=O + O	loss of water	6.7	-5.3	3.9
CC(C)C(O)C(=O)OCS(C)(=O)=O → CC(C)C(=O)C(=O)OCS(C)(=O)=O + [H][H]	loss of hydrogen from the alcohol	21.9	12.8	-9.4
CC(C)C(O)C(=O)OCS(C)(=O)=O + C → CC(O)C(=O)OCS(C)(=O)=O + CCC	exchange of groups with methane	5.1	3.0	-2.2
CC(C)C(O)C(=O)OCS(C)(=O)=O + ClCl → CC(C)C(O)(Cl)C(=O)OCS(C)(=O)=O + Cl	chlorination of a saturated carbon	-30.9	-30.0	22.0
CC(C)(C)C1CC([N+](=O)[O-])C(=O)O1 + C → CC(C)C + CC1CC([N+](=O)[O-])C(=O)O1	exchange of groups with methane	4.8	2.8	-2.0
CC(C)(C)C1CC([N+](=O)[O-])C(=O)O1 + C → CC + CC(C)C1CC([N+](=O)[O-])C(=O)O1	exchange of groups with methane	4.7	3.3	-2.4
CC(C)(C)C1CC([N+](=O)[O-])C(=O)O1 + ClCl → CC(C)(C)C1OC(=O)C([N+](=O)[O-])C1Cl + Cl	chlorination of a saturated carbon	-26.2	-25.3	18.6
CC(C)(C)C1CC([N+](=O)[O-])C(=O)O1 + ClCl → CC(C)(C)C1(Cl)CC([N+](=O)[O-])C(=O)O1 + Cl	chlorination of a saturated carbon	-30.7	-29.7	21.8
CC(C)(C)C1CC([N+](=O)[O-])C(=O)O1 + 3 [H][H] → CC(C)(C)C1CC(N)C(=O)O1 + 2 O	reduction of the nitro group with hydrogen	-109.4	-106.2	77.9
CC(=O)C[Si](C)(C)C1(C)CCCCS1 + C → CC=O + CC[Si](C)(C)C1(C)CCCCS1	exchange of groups with methane	14.2	11.5	-8.4
CC(=O)C[Si](C)(C)C1(C)CCCCS1 + ClCl → CC(=O)C[Si](C)(CCl)C1(C)CCCCS1 + Cl	chlorination of a saturated carbon	-25.2	-24.3	17.8
CC(=O)C[Si](C)(C)C1(C)CCCCS1 + C → CC(C)=O + CC1([Si](C)(C)C)CCCCS1	exchange of groups with methane	4.0	0.9	-0.7
CC(=O)C[Si](C)(C)C1(C)CCCCS1 + NO → CC(C[Si](C)(C)C1(C)CCCCS1)=NO + O	oxime formation	-8.8	-6.9	5.0
CC(=O)C[Si](C)(C)C1(C)CCCCS1 + O → CC(O)(O)C[Si](C)(C)C1(C)CCCCS1	hydration of the carbonyl group	-4.4	8.5	-6.2
CC(=O)C[Si](C)(C)C1(C)CCCCS1 + CN → CN=C(C)C[Si](C)(C)C1(C)CCCCS1 + O	imine formation with methylamine	0.7	2.5	-1.8
CC(=O)C[Si](C)(C)C1(C)CCCCS1 + OO → CC(=O)C[Si](C)(C)C1(C)CCCCS1=O + O	oxidation of the sulfur atom with hydrogen peroxide	-52.7	-50.9	37.3
Nc1ncc([N+](=O)[O-])cn1 + O[N+](=O)[O-] → Nc1ncc([N+](=O)[O-])c([N+](=O)[O-])n1 + O	nitration of the aromatic ring with nitric acid	-19.2	-17.7	12.9
Nc1ncc([N+](=O)[O-])cn1 + ClCl → Nc1ncc([N+](=O)[O-])c(Cl)n1 + Cl	chlorination of the aromatic ring	-24.5	-24.3	17.8
Nc1ncc([N+](=O)[O-])cn1 + 3 [H][H] → Nc1cnc(N)nc1 + 2 O	reduction of the nitro group with hydrogen	-107.5	-104.1	76.3
CCCOC(=O)NCS(C)(=O)=O + ClCl → CCCOC(=O)NC(Cl)S(C)(=O)=O + Cl	chlorination of a saturated carbon	-24.4	-23.8	17.5
CCCOC(=O)NCS(C)(=O)=O + O → CCCO + CS(=O)(=O)CNC(=O)O	hydrolysis of the C(=O)-O bond	4.8	3.0	-2.2
CCCOC(=O)NCS(C)(=O)=O + C → CC + CCOC(=O)NCS(C)(=O)=O	exchange of groups with methane	2.6	1.7	-1.3
CCCOC(=O)NCS(C)(=O)=O + ClCl → CCC(Cl)OC(=O)NCS(C)(=O)=O + Cl	chlorination of a saturated carbon	-31.5	-30.3	22.2
CCCOC(=O)NCS(C)(=O)=O + O → CCCOC(=O)O + CS(=O)(=O)CN	hydrolysis of the C(=O)-N bond	7.5	5.6	-4.1